Isomers, computed (isolated molecules, 298.15 K)

C13H14O4 (±0.3 kcal/mol)

isomer	relative enthalpy (kcal/mol)
COc1ccc(/C=C\C(=O)OC[C@H]2CO2)cc1	5.1
COc1ccc(/C=C/C(=O)OC[C@H]2CO2)cc1	0.0

C14H21N (±0.7 kcal/mol)

isomer	relative enthalpy (kcal/mol)
CC(C)(C)c1cccc(NCC2CC2)c1	17.7
CC(C)(C)CNc1cccc(C2CC2)c1	16.0
CN(C)/C=C/c1cccc(C(C)(C)C)c1	12.9
CC(C)(C)c1cccc(/C=C/CCN)c1	6.8
c1ccc(CCC2CCCCCC2)nc1	0.0

C11H16O2SSi (±0.2 kcal/mol)

isomer	relative enthalpy (kcal/mol)
C[Si](C)(C)C(=O)/C=C\[C@H](O)c1cccs1	1.1
C[Si](C)(C)C(=O)/C=C/[C@H](O)c1cccs1	0.0

C11H13FSi (±0.2 kcal/mol)

isomer	relative enthalpy (kcal/mol)
Fc1ccc(/C=C\[C@H]2C[C@@H]2[SiH3])cc1	2.7
Fc1ccc(/C=C\[C@H]2C[C@H]2[SiH3])cc1	2.4
Fc1ccc(/C=C/[C@H]2C[C@H]2[SiH3])cc1	1.8
Fc1ccc(/C=C/[C@H]2C[C@@H]2[SiH3])cc1	0.0

C9H11NOS (±0.2 kcal/mol)

isomer	relative enthalpy (kcal/mol)
N[C@H]1CC[C@@H](c2cccs2)C1=O	0.9
N[C@H]1CC[C@H](c2cccs2)C1=O	0.0

C13H25NO2Si (±0.3 kcal/mol)

isomer	relative enthalpy (kcal/mol)
CCOC[Si](C)(C)[C@]1(OC)CCCC[C@H]1C#N	2.2
CCOC[Si](C)(C)[C@]1(OC)CCCC[C@@H]1C#N	0.0

C14H23N4OPS (±0.9 kcal/mol)

isomer	relative enthalpy (kcal/mol)
CC[P@](C/C=C/C1(C)CCCC1)/C(=C/c1nnns1)NO	63.4
CC(=O)[C@H]1CC[C@H](N(C)c2nncc(P(C)C)n2)[C@@H](C)S1	0.0

C16H21N2O3PS (±0.3 kcal/mol)

isomer	relative enthalpy (kcal/mol)
CP(C)[C@]1(C(=O)Oc2cc(CN)cc(CCO)c2)C[C@]1(S)C#N	0.1
CP(C)[C@]1(C(=O)Oc2cc(CN)cc(CCO)c2)C[C@@]1(S)C#N	0.0